Distorted molecules: calculated positions (Å), displacements from the relaxed shape (Å), forces (eV/Å, ±0.009) and work on the way back, half of force times distance (eV); atoms in the order of the SMILES, hydrogens last

O=[N+]([O-])c1ccc(N2C[C@@H]2CF)cc1:

atom	x (Å)	y (Å)	z (Å)	dx (Å)	dy (Å)	dz (Å)	Fx (eV/Å)	Fy (eV/Å)	Fz (eV/Å)	work (eV)
O1	1.410	0.820	4.622	0.000	0.000	0.000	-2.130	0.561	-0.199	0.000
N2	0.276	1.033	4.063	-0.083	0.032	0.041	9.152	-3.316	-3.812	0.511
O3	-0.677	1.394	4.539	0.000	0.000	0.000	-6.239	2.409	3.382	0.000
C4	0.342	0.731	2.584	0.000	0.000	0.000	-0.842	0.335	0.481	0.000
C5	1.507	0.303	1.967	0.000	0.000	0.000	0.106	0.035	0.311	0.000
C6	1.487	0.049	0.604	0.000	0.000	0.000	-0.069	0.012	-0.009	0.000
C7	0.311	0.223	-0.125	0.000	0.000	0.000	-0.053	0.033	0.051	0.000
N8	0.299	0.042	-1.517	0.000	0.000	0.000	-0.001	-0.007	-0.041	0.000
C9	0.824	-1.192	-2.082	0.000	0.000	0.000	-0.021	0.018	-0.015	0.000
C10	-0.638	-0.915	-2.085	0.000	0.000	0.000	0.019	-0.012	0.000	0.000
C11	-1.343	-0.495	-3.327	0.000	0.000	0.000	-0.015	-0.033	-0.007	0.000
F12	-2.460	0.255	-2.988	0.000	0.000	0.000	-0.006	0.011	-0.003	0.000
C13	-0.852	0.659	0.517	0.000	0.000	0.000	-0.017	-0.027	-0.071	0.000
C14	-0.840	0.914	1.878	0.000	0.000	0.000	0.168	-0.057	-0.077	0.000
H15	2.404	0.175	2.553	0.000	0.000	0.000	-0.028	0.005	-0.013	0.000
H16	2.386	-0.279	0.100	0.000	0.000	0.000	-0.006	0.008	0.019	0.000
H17	1.176	-1.948	-1.393	0.000	0.000	0.000	0.004	-0.016	0.018	0.000
H18	1.398	-1.075	-2.990	0.000	0.000	0.000	0.007	0.000	-0.003	0.000
H19	-1.234	-1.480	-1.376	0.000	0.000	0.000	-0.005	0.001	0.002	0.000
H20	-0.693	0.125	-3.942	0.000	0.000	0.000	0.008	0.012	-0.006	0.000
H21	-1.687	-1.358	-3.897	0.000	0.000	0.000	0.006	0.016	0.012	0.000
H22	-1.754	0.801	-0.062	0.000	0.000	0.000	-0.003	0.001	-0.015	0.000
H23	-1.724	1.250	2.396	0.000	0.000	0.000	-0.034	0.010	-0.004	0.000

Sum of the work: 0.511 eV. Energy above the relaxed shape: 0.473 eV

C=CO[C@@H](/C=C/OC(F)(F)F)Cc1ccccc1:

atom	x (Å)	y (Å)	z (Å)	dx (Å)	dy (Å)	dz (Å)	Fx (eV/Å)	Fy (eV/Å)	Fz (eV/Å)	work (eV)
C1	-0.243	-3.410	0.077	0.094	0.152	0.002	0.034	-8.860	4.722	0.667
C2	-0.010	-3.154	1.355	0.112	-0.100	0.068	-0.826	4.438	1.276	0.225
O3	0.134	-1.767	1.715	-0.018	-0.002	0.095	0.723	0.064	-1.898	0.097
C4	0.427	-0.765	0.509	0.027	0.085	-0.050	-1.607	-5.548	1.525	0.296
C5	-0.830	-0.333	-0.083	0.036	-0.017	-0.042	-4.312	-1.368	2.807	0.125
C6	-2.110	-0.612	0.412	-0.045	-0.026	-0.037	4.722	-1.610	1.728	0.117
O7	-3.242	-0.159	-0.075	-0.058	-0.155	0.057	4.850	3.689	-4.414	0.552
C8	-4.354	-0.525	0.306	0.015	-0.051	0.009	-4.803	-0.586	-1.901	0.030
F9	-4.588	-0.231	1.493	-0.047	0.056	-0.115	-0.962	0.649	5.221	0.259
F10	-5.282	0.164	-0.412	0.038	-0.007	-0.064	0.097	-0.615	-0.370	-0.016
F11	-4.531	-1.808	0.137	-0.024	-0.027	0.067	-0.680	-1.737	-0.262	-0.023
C12	1.258	0.177	1.129	-0.002	-0.089	-0.026	0.535	5.084	3.847	0.277
C13	1.685	1.240	0.228	-0.016	-0.013	0.119	1.558	2.696	-5.345	0.348
C14	1.025	2.535	0.020	-0.038	0.052	0.059	0.936	-3.038	0.408	0.085
C15	1.393	3.434	-1.003	-0.058	0.065	0.036	2.179	-4.202	1.104	0.180
C16	2.461	3.071	-1.803	-0.024	0.037	0.102	0.359	4.184	-2.110	0.035
C17	3.090	1.871	-1.628	-0.040	0.061	0.138	4.435	0.062	-6.346	0.525
C18	2.734	0.911	-0.852	-0.006	-0.017	-0.088	-4.367	-1.535	7.187	0.290
H19	-0.366	-4.606	-0.092	0.157	0.015	-0.085	0.173	2.519	0.614	-0.006
H20	-0.332	-3.071	-0.819	0.021	-0.101	0.007	-0.137	3.577	-4.676	0.198
H21	-0.164	-3.610	2.389	-0.017	0.056	0.213	0.469	-0.417	-2.236	0.254
H22	1.014	-1.319	-0.237	0.033	0.041	-0.021	-0.181	-0.167	0.135	0.008
H23	-0.693	0.286	-0.869	0.079	-0.056	0.026	-0.026	1.953	-2.627	0.090
H24	-2.255	-1.268	1.307	-0.006	-0.035	0.014	0.540	0.591	-0.885	0.018
H25	0.723	0.791	1.957	0.037	0.028	0.021	0.343	-1.460	-0.963	0.024
H26	2.142	-0.180	1.621	0.016	0.024	0.000	0.224	-0.927	0.061	0.009
H27	0.143	2.656	0.617	-0.113	-0.090	-0.015	-0.222	0.588	0.344	0.016
H28	0.919	4.300	-1.119	-0.027	-0.020	0.020	-1.901	3.364	-0.473	0.013
H29	2.849	3.906	-2.628	0.061	0.184	0.055	-0.983	-2.580	2.189	0.207
H30	3.905	1.460	-2.423	-0.034	-0.084	0.009	-1.644	1.735	1.668	0.037
H31	3.192	-0.042	-0.746	-0.059	-0.022	-0.092	0.477	-0.544	-0.328	-0.007

Sum of the work: 4.930 eV. Energy above the relaxed shape: 5.127 eV

N#CCOC(=O)OCc1cccs1:

atom	x (Å)	y (Å)	z (Å)	dx (Å)	dy (Å)	dz (Å)	Fx (eV/Å)	Fy (eV/Å)	Fz (eV/Å)	work (eV)
N1	1.056	-1.545	-3.395	0.000	0.000	0.000	-0.041	0.036	-0.050	0.000
C2	1.435	-2.010	-2.409	0.000	0.000	0.000	0.057	-0.060	-0.008	0.000
C3	1.939	-2.613	-1.167	0.000	0.000	0.000	0.197	0.105	0.047	0.000
O4	2.044	-1.651	-0.125	0.000	0.000	0.000	-1.458	-0.239	-0.009	0.000
C5	0.775	-1.354	0.396	-0.085	-0.037	-0.024	10.655	4.853	3.341	0.583
O6	-0.198	-1.787	0.100	0.000	0.000	0.000	-8.378	-3.717	-2.506	0.000
O7	1.090	-0.412	1.358	0.000	0.000	0.000	-1.125	-0.949	-0.852	0.000
C8	-0.110	0.136	1.964	0.000	0.000	0.000	0.305	0.055	0.013	0.000
C9	-0.705	1.210	1.126	0.000	0.000	0.000	-0.058	0.045	-0.008	0.000
C10	-1.640	1.079	0.132	0.000	0.000	0.000	0.054	0.029	0.041	0.000
C11	-1.950	2.315	-0.492	0.000	0.000	0.000	0.006	0.043	-0.015	0.000
C12	-1.244	3.359	0.039	0.000	0.000	0.000	-0.028	-0.037	-0.014	0.000
S13	-0.202	2.845	1.290	0.000	0.000	0.000	0.000	-0.025	0.007	0.000
H14	1.281	-3.428	-0.876	0.000	0.000	0.000	0.021	-0.073	-0.041	0.000
H15	2.946	-2.981	-1.329	0.000	0.000	0.000	-0.004	-0.066	-0.044	0.000
H16	0.235	0.515	2.920	0.000	0.000	0.000	-0.070	0.001	0.049	0.000
H17	-0.822	-0.669	2.117	0.000	0.000	0.000	-0.082	0.001	0.068	0.000
H18	-2.067	0.128	-0.142	0.000	0.000	0.000	-0.045	-0.008	-0.003	0.000
H19	-2.661	2.428	-1.295	0.000	0.000	0.000	-0.008	-0.002	-0.009	0.000
H20	-1.286	4.398	-0.237	0.000	0.000	0.000	0.001	0.010	-0.010	0.000

Sum of the work: 0.583 eV. Energy above the relaxed shape: 0.540 eV

CC(=O)OCC(O)(O)S:

atom	x (Å)	y (Å)	z (Å)	dx (Å)	dy (Å)	dz (Å)	Fx (eV/Å)	Fy (eV/Å)	Fz (eV/Å)	work (eV)
C1	-1.313	-1.105	-2.390	-0.005	0.035	-0.079	0.220	-2.669	5.538	0.266
C2	-0.264	-0.431	-1.510	0.000	0.000	0.000	-0.324	0.093	-0.869	0.000
O3	0.413	0.492	-1.902	0.000	0.000	0.000	0.177	0.124	0.135	0.000
O4	-0.167	-0.952	-0.276	0.000	0.000	0.000	-0.268	-0.126	-0.288	0.000
C5	0.861	-0.424	0.560	0.000	0.000	0.000	0.001	0.026	-0.009	0.000
C6	0.423	0.821	1.323	0.000	0.000	0.000	0.011	0.022	-0.009	0.000
O7	0.000	1.851	0.492	0.000	0.000	0.000	-0.015	-0.015	0.048	0.000
O8	1.558	1.160	2.060	0.000	0.000	0.000	-0.018	-0.009	-0.019	0.000
S9	-1.027	0.537	2.402	0.000	0.000	0.000	0.009	0.003	-0.001	0.000
H10	-2.263	-1.069	-1.796	0.000	0.000	0.000	0.615	0.123	-0.789	0.000
H11	-1.375	-0.691	-3.295	0.000	0.000	0.000	-0.188	1.556	-3.315	0.000
H12	-1.053	-2.194	-2.392	0.000	0.000	0.000	-0.226	0.888	-0.374	0.000
H13	1.107	-1.209	1.267	0.000	0.000	0.000	-0.008	-0.007	-0.008	0.000
H14	1.736	-0.171	-0.037	0.000	0.000	0.000	0.008	0.002	-0.006	0.000
H15	0.387	1.718	-0.384	0.000	0.000	0.000	0.014	-0.011	-0.032	0.000
H16	1.347	1.965	2.544	0.000	0.000	0.000	-0.002	-0.001	0.003	0.000
H17	-0.376	-0.262	3.255	0.000	0.000	0.000	-0.001	0.000	-0.004	0.000

Sum of the work: 0.266 eV. Energy above the relaxed shape: 0.250 eV

N#C[C@@](O)(CF)CC=O:

atom	x (Å)	y (Å)	z (Å)	dx (Å)	dy (Å)	dz (Å)	Fx (eV/Å)	Fy (eV/Å)	Fz (eV/Å)	work (eV)
N1	1.785	-0.896	1.939	-0.027	-0.003	0.009	2.229	-0.523	2.103	0.020
C2	0.989	-0.716	1.157	0.024	-0.003	-0.006	-1.839	0.574	-1.787	0.018
C3	-0.100	-0.445	0.220	0.049	0.005	0.005	-1.772	0.077	-0.286	0.044
O4	-0.240	-1.461	-0.733	0.012	0.009	0.008	0.957	-0.064	-0.666	-0.003
C5	-1.409	-0.499	1.023	0.020	-0.020	-0.019	-0.081	1.458	0.983	0.025
F6	-2.486	-0.098	0.243	0.000	-0.042	-0.025	0.502	-0.087	0.058	-0.001
C7	0.020	0.935	-0.420	-0.025	0.012	0.009	1.931	0.278	0.389	0.021
C8	1.235	0.980	-1.364	-0.004	-0.013	-0.023	-1.878	1.986	1.418	0.025
O9	1.802	0.012	-1.727	-0.065	-0.014	-0.023	1.412	-1.839	-0.921	0.022
H10	0.560	-1.399	-1.301	0.015	0.021	-0.016	-0.675	-0.152	0.382	0.010
H11	-1.601	-1.510	1.337	0.020	-0.009	-0.028	0.030	-0.333	0.231	0.001
H12	-1.349	0.222	1.900	-0.007	0.038	-0.001	-0.066	-1.011	-0.961	0.018
H13	0.155	1.721	0.360	0.018	0.019	0.029	-0.172	-0.464	-0.563	0.014
H14	-0.831	1.174	-1.022	0.013	0.018	-0.001	-0.766	0.039	-0.183	0.005
H15	1.519	1.994	-1.678	0.004	-0.005	0.014	0.188	0.061	-0.200	0.001

Sum of the work: 0.220 eV. Energy above the relaxed shape: 0.221 eV